## Tautomers, computed (gas phase, 298.15 K, ±1.7 kJ/mol)

tautomer A: tautomer B | ΔH (A to B) (kJ/mol) | ΔG (A to B) (kJ/mol)
CCCOC(O)=CCO: CCCOC(=O)CCO | -112.8 | -110.0
[O-][N+](O)=CCB(O)O: O=[N+]([O-])CCB(O)O | -32.6 | -33.0
N=c1cc([N+](=O)[O-])[nH]o1: Nc1cc([N+](=O)[O-])no1 | -72.5 | -73.9
N=C1CC([N+](=O)[O-])=NO1: Nc1cc([N+](=O)[O-])no1 | -46.4 | -46.3